## Tautomers, calculated (isolated molecules, 298.15 K, ±0.03 eV)

| tautomer A | tautomer B | ΔH (A to B) (eV) | ΔG (A to B) (eV) | B at equilibrium (%) |
| --- | --- | --- | --- | --- |
| NCc1cscc1C(N)=O | N=C(O)c1cscc1CN | 0.497 | 0.509 | <1 |
| CCc1cccc(NC(=O)CC#N)c1 | CCc1cccc(NC(O)=CC#N)c1 | 0.646 | 0.648 | <1 |
| CCc1cccc(NC(=O)CC#N)c1 | CCc1cccc(N=C(O)CC#N)c1 | 0.533 | 0.549 | <1 |
| CC(=O)NC1CC(Cc2ccccc2)C(=O)O1 | CC(O)=NC1CC(Cc2ccccc2)C(=O)O1 | 0.445 | 0.485 | <1 |
| CC(=O)NC1CC(Cc2ccccc2)C(=O)O1 | CC(=O)NC1CC(Cc2ccccc2)=C(O)O1 | 1.035 | 0.989 | <1 |
| CC(=O)NC1CC(Cc2ccccc2)C(=O)O1 | C=C(O)NC1CC(Cc2ccccc2)C(=O)O1 | 1.080 | 1.109 | <1 |
| CC(=O)NC1CC(Cc2ccccc2)C(=O)O1 | CC(O)=NC1CC(Cc2ccccc2)=C(O)O1 | 1.495 | 1.507 | <1 |
| C=CC(OC(C)=O)S(C)(=O)=O | C=CC(OC(=C)O)S(C)(=O)=O | 1.089 | 1.133 | <1 |
| ON=CC1CCOCS1 | O=NCC1CCOCS1 | 0.660 | 0.634 | <1 |
| CC(C)c1nccc(N(C)C)n1 | CC(C)=C1N=CC=C(N(C)C)N1 | 1.199 | 1.190 | <1 |
| CC(C)c1nccc(N(C)C)n1 | CC(C)=C1N=C(N(C)C)C=CN1 | 1.001 | 0.953 | <1 |